**Computed conformers (gas phase, atoms numbered as in the SMILES, hydrogens last, machine-learned potential, ±0.4 kJ/mol)**

C=C/C=C(/C=O)C(=C)C

| conformer | shape | energy above the lowest (kJ/mol) |
| --- | --- | --- |
| 1 | C1-C2-C3-C4 179°; C3-C4-C5-O6 179°; C3-C4-C7-C8 -62° | 0.00 |
| 2 | C1-C2-C3-C4 178°; C3-C4-C5-O6 -3°; C3-C4-C7-C8 -62° | 10.11 |
| 3 | C1-C2-C3-C4 -26°; C3-C4-C5-O6 -178°; C3-C4-C7-C8 -73° | 19.42 |
| 4 | C1-C2-C3-C4 27°; C3-C4-C5-O6 -1°; C3-C4-C7-C8 -123° | 24.23 |

C=C/C=C(\C=O)C(=C)C

| conformer | shape | energy above the lowest (kJ/mol) |
| --- | --- | --- |
| 1 | C1-C2-C3-C4 -180°; C3-C4-C5-O6 -174°; C3-C4-C7-C8 52° | 0.00 |
| 2 | C1-C2-C3-C4 179°; C3-C4-C5-O6 -11°; C3-C4-C7-C8 -53° | 4.91 |
| 3 | C1-C2-C3-C4 -42°; C3-C4-C5-O6 164°; C3-C4-C7-C8 -49° | 10.18 |
| 4 | C1-C2-C3-C4 45°; C3-C4-C5-O6 -171°; C3-C4-C7-C8 -56° | 13.42 |

NC(=O)c1cccc(N)n1

| conformer | shape | energy above the lowest (kJ/mol) |
| --- | --- | --- |
| 1 | H11-N1-C2-O3 -2°; N1-C2-C4-C5 -180°; C7-C8-N9-H16 -164° | 0.00 |
| 2 | H11-N1-C2-O3 160°; N1-C2-C4-C5 -34°; C7-C8-N9-H16 -27° | 31.43 |

O/N=C/c1ccccc1C(F)(F)F

| conformer | shape | energy above the lowest (kJ/mol) |
| --- | --- | --- |
| 1 | H14-O1-N2-C3 -179°; N2-C3-C4-C5 1°; C8-C9-C10-F11 -120° | 0.00 |
| 2 | H14-O1-N2-C3 -180°; N2-C3-C4-C5 180°; C8-C9-C10-F11 0° | 15.86 |

C=CO[C@H](/C=C\c1ccc(N)cc1)C(F)F

| conformer | shape | energy above the lowest (kJ/mol) |
| --- | --- | --- |
| 1 | C1-C2-O3-C4 1°; C2-O3-C4-C5 -81°; O3-C4-C5-C6 128°; C5-C6-C7-C8 43°; C9-C10-N11-H25 -26° | 0.00 |
| 2 | C1-C2-O3-C4 1°; C2-O3-C4-C5 -81°; O3-C4-C5-C6 130°; C5-C6-C7-C8 -138°; C9-C10-N11-H25 157° | 6.61 |
| 3 | C1-C2-O3-C4 175°; C2-O3-C4-C5 -74°; O3-C4-C5-C6 126°; C5-C6-C7-C8 -139°; C9-C10-N11-H25 26° | 7.66 |
| 4 | C1-C2-O3-C4 -1°; C2-O3-C4-C5 -156°; O3-C4-C5-C6 126°; C5-C6-C7-C8 -138°; C9-C10-N11-H25 27° | 8.08 |
| 5 | C1-C2-O3-C4 -174°; C2-O3-C4-C5 -149°; O3-C4-C5-C6 129°; C5-C6-C7-C8 -140°; C9-C10-N11-H25 158° | 10.82 |

NC(=O)[C@H]1[C@H](CO)CC[C@H]1/N=C/c1ccccc1

| conformer | shape | energy above the lowest (kJ/mol) |
| --- | --- | --- |
| 1 | H19-N1-C2-O3 7°; N1-C2-C4-C5 -113°; C4-C5-C6-O7 67°; C5-C6-O7-H25 -21°; C9-C10-N11-C12 -121°; hydrogen bond N1-H···N11 1.94 Å; hydrogen bond O7-H···O3 1.88 Å | 0.00 |
| 2 | H19-N1-C2-O3 -6°; N1-C2-C4-C5 -89°; C4-C5-C6-O7 67°; C5-C6-O7-H25 -54°; C9-C10-N11-C12 -103°; hydrogen bond N1-H···N11 2.05 Å; hydrogen bond O7-H···O3 1.97 Å | 0.87 |
| 3 | H19-N1-C2-O3 -4°; N1-C2-C4-C5 -92°; C4-C5-C6-O7 -44°; C5-C6-O7-H25 77°; C9-C10-N11-C12 -103°; hydrogen bond N1-H···N11 2.06 Å; hydrogen bond O7-H···O3 2.12 Å | 1.55 |
| 4 | H19-N1-C2-O3 -165°; N1-C2-C4-C5 29°; C4-C5-C6-O7 73°; C5-C6-O7-H25 88°; C9-C10-N11-C12 -136°; hydrogen bond N1-H···O7 1.91 Å | 10.25 |
| 5 | H19-N1-C2-O3 8°; N1-C2-C4-C5 -69°; C4-C5-C6-O7 -65°; C5-C6-O7-H25 165°; C9-C10-N11-C12 -108°; hydrogen bond N1-H···N11 2.10 Å | 10.28 |